Proton affinities (calculated, gas phase, 298.15 K, machine-learned potential, ±0.5 kcal/mol)

**CC#CC=COc1ccccc1**

ion formed	atom	proton affinity (kcal/mol)
CC#CC=C[OH+]c1ccccc1	O	191.4

**CCc1cc(C(N)=O)n[nH]1**

ion formed	atom	proton affinity (kcal/mol)
CCc1cc(C(N)=[OH+])n[nH]1	O	218.8
CCc1cc(C(N)=O)[nH+][nH]1	N	216.4

**Cc1ccc(-c2ccc(S(C)=O)o2)cc1**

ion formed	atom	proton affinity (kcal/mol)
Cc1ccc(-c2ccc(S(C)=[OH+])o2)cc1	O	221.2

**C=CCOC(F)C=C**

ion formed	atom	proton affinity (kcal/mol)
C=CC[OH+]C(F)C=C	O	190.7

**CS(=O)(=O)N1CCC(N)CC1**

ion formed	atom	proton affinity (kcal/mol)
CS(=O)(=[OH+])N1CCC(N)CC1	O	201.0

**CS(=O)(=O)C(CCC#N)C(=O)O**

ion formed	atom	proton affinity (kcal/mol)
CS(=O)(=[OH+])C(CCC#N)C(=O)O	O	194.3
CS(=O)(=O)C(CCC#[NH+])C(=O)O	N	194.1
CS(=O)(=O)C(CCC#N)C(O)=[OH+]	O	192.3
CS(=O)(=O)C(CCC#N)C(=O)[OH2+]	O	178.9

**CC(C)(C)c1cccc(OCF)c1**

ion formed	atom	proton affinity (kcal/mol)
CC(C)(C)c1cccc([OH+]CF)c1	O	182.5